Reaction enthalpies from bond strengths, calculated (gas phase, 298.15 K, bond dissociation enthalpies in kJ/mol, machine-learned potential, ±1.8 kJ/mol):

CC(C)(C)CF + water (O) -> CC(C)(O)CF + methane (C); broken C-C in CC(C)(C)CF 368.3, O-H in water (O) 496.4; formed C-O in CC(C)(O)CF 405.6, C-H in methane (C) 438.0; ΔH 864.7 - 843.6 = 21.1 kJ/mol

fluoromethane (CF) + chloromethane (CCl) -> CCF + hydrogen chloride (Cl); broken C-H in fluoromethane (CF) 422.7, C-Cl in chloromethane (CCl) 349.7; formed C-C in CCF 388.2, H-Cl in hydrogen chloride (Cl) 431.1; ΔH 772.4 - 819.3 = -46.9 kJ/mol

C[Si](C)(C)CF + hydrogen fluoride (F) -> C[Si](C)(C)C(F)F + hydrogen ([H][H]); broken C-H in C[Si](C)(C)CF 396.1, F-H in hydrogen fluoride (F) 570.3; formed C-F in C[Si](C)(C)C(F)F 469.8, H-H in hydrogen ([H][H]) 435.4; ΔH 966.4 - 905.2 = 61.2 kJ/mol

FCCF + ammonia (N) -> NCCF + hydrogen fluoride (F); broken C-F in FCCF 469.0, N-H in ammonia (N) 448.6; formed C-N in NCCF 364.2, F-H in hydrogen fluoride (F) 570.3; ΔH 917.6 - 934.5 = -16.9 kJ/mol

FCF + hydrogen fluoride (F) -> fluoroform (FC(F)F) + hydrogen ([H][H]); broken C-H in FCF 425.1, F-H in hydrogen fluoride (F) 570.3; formed C-F in fluoroform (FC(F)F) 533.6, H-H in hydrogen ([H][H]) 435.4; ΔH 995.4 - 969.0 = 26.4 kJ/mol

FCOC(F)(F)F + hydrogen ([H][H]) -> OC(F)(F)F + fluoromethane (CF); broken O-C in FCOC(F)(F)F 429.9, H-H in hydrogen ([H][H]) 435.4; formed O-H in OC(F)(F)F 500.1, C-H in fluoromethane (CF) 422.7; ΔH 865.3 - 922.8 = -57.5 kJ/mol